# Reaction enthalpies from bond strengths (calculated, isolated molecules, 298.15 K, bond dissociation enthalpies in kcal/mol, ±0.5 kcal/mol)

C=C(C)C(=O)CC=O + water, O -> C=C(C)C(=O)O + acetaldehyde, CC=O
Broken: C-C in C=C(C)C(=O)CC=O 75.2, O-H in water, O 118.6
Formed: C-O in C=C(C)C(=O)O 108.4, C-H in acetaldehyde, CC=O 95.3
ΔH = 193.8 - 203.7 = -9.9 kcal/mol

CCCC=CC(=O)CF + hydrogen sulfide, S -> FCS + CCCC=CC=O
Broken: C-C in CCCC=CC(=O)CF 82.2, S-H in hydrogen sulfide, S 90.9
Formed: C-S in FCS 75.8, C-H in CCCC=CC=O 90.3
ΔH = 173.1 - 166.1 = 7.0 kcal/mol

N=CCS + chloromethane, CCl -> CN=CCS + hydrogen chloride, Cl
Broken: N-H in N=CCS 90.8, C-Cl in chloromethane, CCl 83.6
Formed: N-C in CN=CCS 75.4, H-Cl in hydrogen chloride, Cl 103.0
ΔH = 174.4 - 178.4 = -4.0 kcal/mol